## Geometry and vibrations (calculated, gas phase, Å, at the energy minimum)

### CN(C)C/C(O)=C\c1ccc(C#N)cc1, C12H14N2O

29
CN(C)C/C(O)=C\c1ccc(C#N)cc1 C12H14N2O
H -2.2497 -2.6508 0.1178
C -1.2654 -2.5753 -0.3240
C -0.4702 -3.7040 -0.4169
C 0.4494 -1.2598 -1.3717
H 0.7282 0.7888 0.2054
C -1.6985 -0.1683 -0.6344
H -0.8250 -4.6576 -0.0540
C 1.6384 -4.7712 -1.0742
H -2.7633 -0.3484 -0.7162
H -0.3422 2.9458 2.9152
H 2.1074 2.9050 1.0895
H -1.8129 2.8263 0.0992
N 0.0039 2.6796 0.8710
H 1.3382 3.9270 -0.1435
H 2.2327 -2.3184 -1.9263
H -1.1178 1.5222 2.2084
O -2.2681 2.0651 -0.3021
C -0.2158 2.1319 2.2044
C 1.2105 3.4903 0.8449
N 2.3141 -5.7093 -1.1486
C 0.8049 -3.6094 -0.9796
C 0.0695 1.6046 -0.1141
H 1.1191 4.2961 1.5705
C -1.3257 1.0945 -0.3733
H 0.6277 1.5077 2.5288
C 1.2579 -2.3825 -1.4650
C -0.8169 -1.3258 -0.7759
H 0.4756 2.0251 -1.0374
H 0.7940 -0.3291 -1.7979

Vibrational wavenumbers, cm⁻¹: 32, 54, 67, 101, 112, 137, 170, 195, 252, 257, 271, 320, 342, 400, 404, 419, 429, 473, 489, 532, 550, 560, 617, 662, 714, 731, 761, 828, 846, 854, 873, 886, 911, 977, 990, 1014, 1038, 1064, 1072, 1125, 1129, 1178, 1194, 1205, 1213, 1226, 1271, 1295, 1312, 1317, 1322, 1340, 1378, 1435, 1447, 1457, 1472, 1493, 1494, 1509, 1510, 1521, 1548, 1598, 1656, 1731, 2278, 2969, 2973, 2999, 3059, 3087, 3089, 3132, 3134, 3172, 3186, 3196, 3209, 3211, 3590
Zero-point energy: 150.2 kcal/mol
Entropy at 298.15 K (vibrations below 60 cm^-1 counted as 60): 500.8 J/(mol K)
Rotational constants (GHz): 1.298, 0.261, 0.238

### CN(C)C/C(O)=C/c1ccc(N)cc1, C11H16N2O

30
CN(C)C/C(O)=C/c1ccc(N)cc1 C11H16N2O
H -1.2035 -1.0309 -1.5729
C -4.0849 0.6861 -1.0629
H 4.2673 -2.1956 1.3209
H -3.4012 -0.6573 -2.5892
H 4.6894 -0.5603 1.8706
C 4.4269 -1.1698 0.9942
C 0.8211 -0.6003 0.3752
H -0.1458 0.5969 1.7279
O 0.8783 -1.2887 -0.7977
C -1.9034 -0.3685 -1.0891
H -4.4444 1.9870 0.6087
H 3.6811 1.3712 0.6620
H 5.2670 -1.1526 0.3025
C -2.4910 1.1098 0.6974
C 2.0706 -0.7415 1.1977
H 4.2700 0.6902 -0.8695
H -6.0428 1.2154 -1.0389
C -3.1491 -0.1587 -1.6614
N -5.3161 0.9394 -1.6780
H 2.0931 0.0178 1.9903
C 3.4452 0.6802 -0.1597
C -3.7371 1.3224 0.1287
H 1.8211 -1.4921 -0.9165
N 3.2366 -0.6777 0.3230
H 2.0753 -1.7270 1.6708
H -5.6304 0.1965 -2.2803
H 2.5467 1.0357 -0.6606
H -2.2442 1.6117 1.6247
C -0.2533 0.0959 0.7735
C -1.5425 0.2649 0.1085

Vibrational wavenumbers, cm⁻¹: 35, 44, 75, 94, 124, 179, 228, 251, 259, 268, 271, 291, 372, 388, 398, 411, 416, 436, 505, 532, 590, 642, 648, 676, 707, 737, 808, 817, 835, 854, 860, 884, 924, 954, 980, 1016, 1034, 1059, 1072, 1095, 1124, 1148, 1177, 1179, 1204, 1216, 1237, 1298, 1305, 1310, 1329, 1361, 1375, 1399, 1409, 1446, 1470, 1472, 1490, 1493, 1508, 1508, 1520, 1558, 1624, 1655, 1672, 1752, 2962, 2966, 2983, 3050, 3083, 3086, 3130, 3133, 3162, 3167, 3168, 3180, 3234, 3562, 3624, 3664
Zero-point energy: 161.8 kcal/mol
Entropy at 298.15 K (vibrations below 60 cm^-1 counted as 60): 489.7 J/(mol K)
Rotational constants (GHz): 2.447, 0.252, 0.242

### CN(C)C/C(O)=C/c1ccco1, C9H13NO2

25
CN(C)C/C(O)=C/c1ccco1 C9H13NO2
H 1.7624 0.0797 1.1270
O 3.5206 -0.4111 -0.6243
C 4.2040 -0.6200 -1.7801
H -4.1538 0.4758 1.5831
H 5.2441 -0.8636 -1.6726
H -0.9403 1.8721 1.2676
C 3.3873 -0.4679 -2.8508
N -2.1832 0.2547 0.9369
C 1.3394 0.1386 0.1351
C 2.0985 -0.1384 -2.3282
C 2.2294 -0.1154 -0.9693
C -0.8486 0.7861 1.1860
C 0.0426 0.4581 0.0229
H -0.4077 0.4108 2.1186
H -3.1620 1.9342 1.7005
H -2.9565 0.6247 2.8824
H -3.1788 -1.5762 0.8060
H -1.9519 -1.5145 2.0896
C -3.1628 0.8535 1.8274
H -1.5186 0.6048 -0.9762
H -1.4602 -1.6321 0.3887
O -0.5700 0.5595 -1.1827
H 3.6668 -0.5759 -3.8835
C -2.1929 -1.1962 1.0657
H 1.1924 0.0585 -2.8699

Vibrational wavenumbers, cm⁻¹: 46, 62, 84, 114, 141, 201, 252, 269, 286, 326, 336, 391, 406, 442, 564, 608, 668, 676, 694, 739, 779, 812, 823, 878, 880, 898, 925, 962, 1016, 1031, 1061, 1072, 1109, 1124, 1152, 1177, 1184, 1215, 1242, 1268, 1299, 1311, 1372, 1388, 1399, 1437, 1446, 1471, 1490, 1493, 1508, 1509, 1521, 1536, 1618, 1756, 2965, 2968, 2984, 3053, 3084, 3087, 3131, 3134, 3208, 3260, 3286, 3293, 3626
Zero-point energy: 132.3 kcal/mol
Entropy at 298.15 K (vibrations below 60 cm^-1 counted as 60): 449.8 J/(mol K)
Rotational constants (GHz): 3.103, 0.385, 0.371

### COC(=O)/C=C(\O)CC(=O)O, C6H8O5

19
COC(=O)/C=C(\O)CC(=O)O C6H8O5
C 0.2533 0.5767 -0.2172
O 1.9987 -0.9645 0.2132
O -2.8032 -0.6925 1.2090
H -0.0234 1.6169 -0.2064
H 4.1628 1.8174 1.1978
H -2.1612 0.9985 -1.1785
H 3.6550 0.2118 1.7925
C -2.0358 -0.0683 -0.9982
C 3.6876 0.8797 0.9362
O -0.3658 -1.6745 -0.6119
H -2.2691 -0.5931 -1.9236
C -0.6372 -0.3732 -0.5807
H -4.8730 -0.7634 0.2568
O 2.3598 1.2276 0.5262
C -3.0404 -0.4757 0.0540
H 4.2182 0.3925 0.1227
H 0.5638 -1.7744 -0.3054
C 1.5912 0.1909 0.1837
O -4.2813 -0.5323 -0.4703

Vibrational wavenumbers, cm⁻¹: 32, 40, 83, 106, 149, 175, 188, 249, 300, 343, 386, 424, 524, 565, 582, 661, 715, 750, 786, 817, 870, 900, 949, 960, 980, 1069, 1159, 1178, 1186, 1216, 1225, 1285, 1318, 1407, 1442, 1450, 1459, 1494, 1497, 1509, 1696, 1719, 1831, 3068, 3078, 3130, 3152, 3183, 3246, 3387, 3770
Zero-point energy: 91.1 kcal/mol
Entropy at 298.15 K (vibrations below 60 cm^-1 counted as 60): 440.6 J/(mol K)
Rotational constants (GHz): 3.257, 0.459, 0.444